**Bonds broken and formed, calculated (isolated molecules, 298.15 K, bond dissociation enthalpies in kcal/mol, ±0.4 kcal/mol)**

OCOO + ammonia, N → hydroxylamine, NO + OCO; broken O-O in OCOO 43.5, N-H in ammonia, N 107.2; formed O-N in hydroxylamine, NO 63.6, O-H in OCO 105.0; ΔH 150.7 - 168.6 = -17.9 kcal/mol